# Computed tautomeric equilibria (isolated molecules, 298.15 K, machine-learned potential, ±0.02 eV)

tautomer A: tautomer B; ΔH (A to B) (eV); ΔG (A to B) (eV)
CC(=O)NCN(C)C(=O)Cc1ccccc1: C=C(O)NCN(C)C(O)=Cc1ccccc1; 2.058; 2.132
CC(=O)NCN(C)C(=O)Cc1ccccc1: C=C(O)NCN(C)C(=O)Cc1ccccc1; 1.142; 1.149
CC(=O)NCN(C)C(=O)Cc1ccccc1: CC(O)=NCN(C)C(O)=Cc1ccccc1; 1.487; 1.524
CC(=O)NCN(C)C(=O)Cc1ccccc1: CC(=O)NCN(C)C(O)=Cc1ccccc1; 0.931; 0.911
CC(=O)NCN(C)C(C)=O: C=C(O)NCN(C)C(=C)O; 2.171; 2.287
CC(=O)NCN(C)C(C)=O: C=C(O)N(C)CNC(C)=O; 1.068; 1.096
CC(=O)NCN(C)C(C)=O: CC(=O)N(C)CN=C(C)O; 0.461; 0.521
CC(=O)NCN(C)C(C)=O: C=C(O)N(C)CN=C(C)O; 1.679; 1.757
CC(=O)OCC(=O)N(C)C: C=C(O)OC=C(O)N(C)C; 2.123; 2.169
CC(=O)OCC(=O)N(C)C: C=C(O)OCC(=O)N(C)C; 1.096; 1.129
CC(=O)OCC(=O)N(C)C: CC(=O)OC=C(O)N(C)C; 0.982; 0.995